# Conformers (computed, isolated molecules, atoms numbered as in the SMILES, hydrogens last, machine-learned potential, ±0.004 eV)

## O=C(C[C@H]1CNCS1)[C@]12CCCCC[C@@H]1CCCC2

| conformer | shape | ΔE (eV) |
| --- | --- | --- |
| 1 | O1-C2-C3-C4 -17°; C2-C3-C4-C5 176°; O1-C2-C9-C10 129°; C2 on C9 axial; C10 on C9 equatorial; C14 on C15 equatorial | 0.000 |
| 2 | O1-C2-C3-C4 20°; C2-C3-C4-C5 65°; O1-C2-C9-C10 141°; C2 on C9 axial; C10 on C9 equatorial; C14 on C15 equatorial | 0.000 |
| 3 | O1-C2-C3-C4 -21°; C2-C3-C4-C5 171°; O1-C2-C9-C10 112°; C2 on C9 axial; C10 on C9 equatorial; C14 on C15 equatorial | 0.011 |
| 4 | O1-C2-C3-C4 13°; C2-C3-C4-C5 66°; O1-C2-C9-C10 145°; C2 on C9 axial; C10 on C9 equatorial; C14 on C15 equatorial | 0.021 |
| 5 | O1-C2-C3-C4 41°; C2-C3-C4-C5 -60°; O1-C2-C9-C10 135°; C2 on C9 axial; C10 on C9 equatorial; C14 on C15 equatorial; hydrogen bond N6-H···O1 2.09 Å | 0.069 |

## O=C(C[C@H]1CNCS1)[C@@]12CCCCC[C@H]1CCCC2

| conformer | shape | ΔE (eV) |
| --- | --- | --- |
| 1 | O1-C2-C3-C4 -16°; C2-C3-C4-C5 177°; O1-C2-C9-C10 -123°; C2 on C9 axial; C10 on C9 equatorial; C14 on C15 equatorial | 0.000 |
| 2 | O1-C2-C3-C4 -5°; C2-C3-C4-C5 72°; O1-C2-C9-C10 -147°; C2 on C9 axial; C10 on C9 equatorial; C14 on C15 equatorial | 0.024 |
| 3 | O1-C2-C3-C4 0°; C2-C3-C4-C5 73°; O1-C2-C9-C10 29°; C2 on C9 axial; C10 on C9 equatorial; C14 on C15 equatorial | 0.085 |
| 4 | O1-C2-C3-C4 13°; C2-C3-C4-C5 66°; O1-C2-C9-C10 -111°; C2 on C9 axial; C10 on C9 equatorial; C14 on C15 equatorial | 0.125 |
| 5 | O1-C2-C3-C4 -3°; C2-C3-C4-C5 76°; O1-C2-C9-C10 -148°; C2 on C9 axial; C10 on C9 equatorial; C14 on C15 equatorial | 0.126 |

## O=C(C[C@H]1CNCS1)[C@@]12CCCCC[C@@H]1CCCC2

| conformer | shape | ΔE (eV) |
| --- | --- | --- |
| 1 | O1-C2-C3-C4 -2°; C2-C3-C4-C5 74°; O1-C2-C9-C10 95°; C2 on C9 axial; C10 on C9 equatorial; C14 on C15 axial | 0.000 |
| 2 | O1-C2-C3-C4 10°; C2-C3-C4-C5 66°; O1-C2-C9-C10 -96°; C2 on C9 axial; C10 on C9 equatorial; C14 on C15 axial | 0.065 |
| 3 | O1-C2-C3-C4 -18°; C2-C3-C4-C5 177°; O1-C2-C9-C10 102°; C2 on C9 axial; C10 on C9 equatorial; C14 on C15 axial | 0.101 |
| 4 | O1-C2-C3-C4 -21°; C2-C3-C4-C5 -178°; O1-C2-C9-C10 -109° | 0.125 |
| 5 | O1-C2-C3-C4 -54°; C2-C3-C4-C5 70°; O1-C2-C9-C10 -116°; C2 on C9 axial; C10 on C9 equatorial; C14 on C15 axial | 0.163 |

## CC[C@](O)(C#N)CC(C)=O

| conformer | shape | ΔE (eV) |
| --- | --- | --- |
| 1 | C1-C2-C3-O4 60°; C2-C3-O4-H16 173°; C2-C3-C7-C8 -177°; C3-C7-C8-C9 -157°; hydrogen bond O4-H···O10 1.93 Å | 0.000 |
| 2 | C1-C2-C3-O4 176°; C2-C3-O4-H16 175°; C2-C3-C7-C8 -177°; C3-C7-C8-C9 -159°; hydrogen bond O4-H···O10 1.94 Å | 0.022 |
| 3 | C1-C2-C3-O4 -62°; C2-C3-O4-H16 176°; C2-C3-C7-C8 -180°; C3-C7-C8-C9 -157°; hydrogen bond O4-H···O10 1.94 Å | 0.036 |
| 4 | C1-C2-C3-O4 178°; C2-C3-O4-H16 69°; C2-C3-C7-C8 -64°; C3-C7-C8-C9 162°; hydrogen bond O4-H···O10 2.00 Å | 0.089 |
| 5 | C1-C2-C3-O4 -67°; C2-C3-O4-H16 88°; C2-C3-C7-C8 -78°; C3-C7-C8-C9 154°; hydrogen bond O4-H···O10 1.85 Å | 0.164 |